**Reaction energies, computed (isolated molecules, 298.15 K, ±1.8 to 4 kJ/mol)**

reaction	type	reaction enthalpy (kJ/mol)	Gibbs energy of reaction (kJ/mol)
O=C(O)N1CCCCC1 + OC1CNCOC1 → O=C(OC1CNCOC1)N1CCCCC1 + water (O)	reverse of the hydrolysis of the C(=O)-O bond	-11	-4
O=C(OC1CNCOC1Cl)N1CCCCC1 + hydrogen chloride (Cl) → O=C(OC1CNCOC1)N1CCCCC1 + chlorine (ClCl)	reverse of the chlorination of a saturated carbon	125	120
O=C(OC1COCNC1Cl)N1CCCCC1 + hydrogen chloride (Cl) → O=C(OC1CNCOC1)N1CCCCC1 + chlorine (ClCl)	reverse of the chlorination of a saturated carbon	131	127
C=CC(N=C=O)C(C)=NO + water (O) → C=CC(N=C=O)C(C)=O + hydroxylamine (NO)	reverse of the oxime formation	45	38
C=CC(N=C=O)C(=O)CCl + hydrogen chloride (Cl) → C=CC(N=C=O)C(C)=O + chlorine (ClCl)	reverse of the chlorination of a saturated carbon	101	97
C=CC(N=C=O)C(C)O → C=CC(N=C=O)C(C)=O + hydrogen ([H][H])	reverse of the hydrogenation of the C=O bond	65	27
CC(=O)C(CCCl)N=C=O → C=CC(N=C=O)C(C)=O + hydrogen chloride (Cl)	reverse of the addition of hydrogen chloride to the C=C bond	64	19
CCC(N=C=O)C(C)=O → C=CC(N=C=O)C(C)=O + hydrogen ([H][H])	reverse of the hydrogenation of the C=C bond	135	97
CC(=O)C(CCBr)N=C=O → C=CC(N=C=O)C(C)=O + hydrogen bromide (Br)	reverse of the addition of hydrogen bromide to the C=C bond	77	31
C=CC(N=C=O)C(C)=NC + water (O) → C=CC(N=C=O)C(C)=O + methylamine (CN)	reverse of the imine formation with methylamine	9	4
CC(=O)C(N=C=O)C(C)Cl → C=CC(N=C=O)C(C)=O + hydrogen chloride (Cl)	reverse of the addition of hydrogen chloride to the C=C bond	75	26
ClCCCCBr → ClCCC=CBr + hydrogen ([H][H])	reverse of the hydrogenation of the C=C bond	130	93
ClCCC(Cl)CBr → ClCCC=CBr + hydrogen chloride (Cl)	reverse of the addition of hydrogen chloride to the C=C bond	71	26
OCCC=CBr + hydrogen chloride (Cl) → ClCCC=CBr + water (O)	reverse of the exchange of chlorine for hydroxyl	-24	-25
ClCCCC(Cl)Br → ClCCC=CBr + hydrogen chloride (Cl)	reverse of the addition of hydrogen chloride to the C=C bond	56	10
C=CC=CBr + hydrogen chloride (Cl) → ClCCC=CBr	reverse of the loss of hydrogen chloride	-46	-2
ClCCC(Br)C(Br)Br → ClCCC=CBr + bromine (BrBr)	reverse of the addition of bromine to the C=C bond	102	55
ClC(Cl)CC=CBr + hydrogen chloride (Cl) → ClCCC=CBr + chlorine (ClCl)	reverse of the chlorination of a saturated carbon	114	111
ClC=CCCCl + hydrogen bromide (Br) → ClCCC=CBr + hydrogen chloride (Cl)	reverse of the exchange of bromine for chlorine	-5	-5
CC(=O)Oc1cc([N+](=O)[O-])nc(C(N)=O)n1 + water (O) → CC(=O)Oc1ccnc(C(N)=O)n1 + nitric acid (O[N+](=O)[O-])	reverse of the nitration of the aromatic ring with nitric acid	107	101
acetic acid (CC(=O)O) + NC(=O)c1nccc(O)n1 → CC(=O)Oc1ccnc(C(N)=O)n1 + water (O)	reverse of the hydrolysis of the C(=O)-O bond	39	44
CC(=O)Oc1cc(Cl)nc(C(N)=O)n1 + hydrogen chloride (Cl) → CC(=O)Oc1ccnc(C(N)=O)n1 + chlorine (ClCl)	reverse of the chlorination of the aromatic ring	124	122
CC(=O)Oc1nc(C(N)=O)ncc1Cl + hydrogen chloride (Cl) → CC(=O)Oc1ccnc(C(N)=O)n1 + chlorine (ClCl)	reverse of the chlorination of the aromatic ring	109	107
CC(=O)Oc1nc(C(N)=O)ncc1[N+](=O)[O-] + water (O) → CC(=O)Oc1ccnc(C(N)=O)n1 + nitric acid (O[N+](=O)[O-])	reverse of the nitration of the aromatic ring with nitric acid	94	86
NC(=O)c1nccc(OC(=O)CCl)n1 + hydrogen chloride (Cl) → CC(=O)Oc1ccnc(C(N)=O)n1 + chlorine (ClCl)	reverse of the chlorination of a saturated carbon	96	90
CC(=O)Oc1ccnc(C(=O)O)n1 + ammonia (N) → CC(=O)Oc1ccnc(C(N)=O)n1 + water (O)	reverse of the hydrolysis of the C(=O)-N bond	-16	-18
CC(=O)Oc1ccnc(C)n1 + formamide (NC=O) → CC(=O)Oc1ccnc(C(N)=O)n1 + methane (C)	reverse of the exchange of groups with methane	-18	-5
CC(C)(C)c1cc2c([N+](=O)[O-])cc(S(C)(=O)=O)cc2o1 + water (O) → CC(C)(C)c1cc2ccc(S(C)(=O)=O)cc2o1 + nitric acid (O[N+](=O)[O-])	reverse of the nitration of the aromatic ring with nitric acid	121	114
CC(C)(C)c1cc2ccc(S(=O)(=O)CCl)cc2o1 + hydrogen chloride (Cl) → CC(C)(C)c1cc2ccc(S(C)(=O)=O)cc2o1 + chlorine (ClCl)	reverse of the chlorination of a saturated carbon	98	94
CC(C)(C)c1oc2cc(S(C)(=O)=O)ccc2c1Cl + hydrogen chloride (Cl) → CC(C)(C)c1cc2ccc(S(C)(=O)=O)cc2o1 + chlorine (ClCl)	reverse of the chlorination of the aromatic ring	102	99
isobutane (CC(C)C) + Cc1cc2ccc(S(C)(=O)=O)cc2o1 → CC(C)(C)c1cc2ccc(S(C)(=O)=O)cc2o1 + methane (C)	reverse of the exchange of groups with methane	-20	-10
CC(C)(C)c1cc2c(Cl)cc(S(C)(=O)=O)cc2o1 + hydrogen chloride (Cl) → CC(C)(C)c1cc2ccc(S(C)(=O)=O)cc2o1 + chlorine (ClCl)	reverse of the chlorination of the aromatic ring	121	119
CC(C)(CCl)c1cc2ccc(S(C)(=O)=O)cc2o1 + hydrogen chloride (Cl) → CC(C)(C)c1cc2ccc(S(C)(=O)=O)cc2o1 + chlorine (ClCl)	reverse of the chlorination of a saturated carbon	118	114
CC(C)(C)c1oc2cc(S(C)(=O)=O)ccc2c1[N+](=O)[O-] + water (O) → CC(C)(C)c1cc2ccc(S(C)(=O)=O)cc2o1 + nitric acid (O[N+](=O)[O-])	reverse of the nitration of the aromatic ring with nitric acid	97	88
N#Cc1cccc2cc(C(N)Cl)[nH]c12 + hydrogen chloride (Cl) → N#Cc1cccc2cc(CN)[nH]c12 + chlorine (ClCl)	reverse of the chlorination of a saturated carbon	138	134
NCc1cc2cccc(C(N)=O)c2[nH]1 → N#Cc1cccc2cc(CN)[nH]c12 + water (O)	reverse of the addition of water to the C≡N bond	82	34
N#Cc1cccc2c([N+](=O)[O-])c(CN)[nH]c12 + water (O) → N#Cc1cccc2cc(CN)[nH]c12 + nitric acid (O[N+](=O)[O-])	reverse of the nitration of the aromatic ring with nitric acid	132	126
methylamine (CN) + Cc1cc2cccc(C#N)c2[nH]1 → N#Cc1cccc2cc(CN)[nH]c12 + methane (C)	reverse of the exchange of groups with methane	-21	-12
N#Cc1ccc(Cl)c2cc(CN)[nH]c12 + hydrogen chloride (Cl) → N#Cc1cccc2cc(CN)[nH]c12 + chlorine (ClCl)	reverse of the chlorination of the aromatic ring	125	123
N#Cc1c([N+](=O)[O-])ccc2cc(CN)[nH]c12 + water (O) → N#Cc1cccc2cc(CN)[nH]c12 + nitric acid (O[N+](=O)[O-])	reverse of the nitration of the aromatic ring with nitric acid	110	103
hydrogen cyanide (C#N) + Cc1cccc2cc(CN)[nH]c12 → N#Cc1cccc2cc(CN)[nH]c12 + methane (C)	reverse of the exchange of groups with methane	-44	-41
N#Cc1c(Cl)ccc2cc(CN)[nH]c12 + hydrogen chloride (Cl) → N#Cc1cccc2cc(CN)[nH]c12 + chlorine (ClCl)	reverse of the chlorination of the aromatic ring	115	113
COCC(C)C(=O)CCl + hydrogen chloride (Cl) → COCC(C)C(C)=O + chlorine (ClCl)	reverse of the chlorination of a saturated carbon	107	104
COCC(C)C(C)O → COCC(C)C(C)=O + hydrogen ([H][H])	reverse of the hydrogenation of the C=O bond	62	21
COCC(C)C(C)=NO + water (O) → COCC(C)C(C)=O + hydroxylamine (NO)	reverse of the oxime formation	40	31
acetone (CC(C)=O) + CCCOC → COCC(C)C(C)=O + methane (C)	reverse of the exchange of groups with methane	-17	-6
CN=C(C)C(C)COC + water (O) → COCC(C)C(C)=O + methylamine (CN)	reverse of the imine formation with methylamine	-1	-5
COCC(C)C(C)(O)O → COCC(C)C(C)=O + water (O)	reverse of the hydration of the carbonyl group	30	-23
COCC(C)C(C)(O)OC → COCC(C)C(C)=O + methanol (CO)	reverse of the addition of methanol to the carbonyl group	42	-17
COCC(C)C(C)(O)C#N → COCC(C)C(C)=O + hydrogen cyanide (C#N)	reverse of the addition of hydrogen cyanide to the carbonyl group	57	5
CC(C)(C)C(N)C(=O)O + glycine (NCC(=O)O) → CC(C)(C)C(N)C(=O)NCC(=O)O + water (O)	reverse of the hydrolysis of the C(=O)-N bond	-30	-16
CNC(=O)CNC(=O)C(N)C(C)(C)C + water (O) → CC(C)(C)C(N)C(=O)NCC(=O)O + methylamine (CN)	reverse of the condensation of the acid with methylamine	36	36
CC(C)(C)C(N)(Cl)C(=O)NCC(=O)O + hydrogen chloride (Cl) → CC(C)(C)C(N)C(=O)NCC(=O)O + chlorine (ClCl)	reverse of the chlorination of a saturated carbon	128	128
CC(=O)NCC(=O)O + CC(C)(C)CN → CC(C)(C)C(N)C(=O)NCC(=O)O + methane (C)	reverse of the exchange of groups with methane	-22	-1
CNC(=O)C(N)C(C)(C)C + carbon dioxide (O=C=O) → CC(C)(C)C(N)C(=O)NCC(=O)O	reverse of the loss of carbon dioxide	23	76
acetic acid (CC(=O)O) + CNC(=O)C(N)C(C)(C)C → CC(C)(C)C(N)C(=O)NCC(=O)O + methane (C)	reverse of the exchange of groups with methane	-15	4
COC(=O)CNC(=O)C(N)C(C)(C)C + water (O) → CC(C)(C)C(N)C(=O)NCC(=O)O + methanol (CO)	reverse of the esterification with methanol	19	18
CC(C)(C)C(N)C(=O)NC(Cl)C(=O)O + hydrogen chloride (Cl) → CC(C)(C)C(N)C(=O)NCC(=O)O + chlorine (ClCl)	reverse of the chlorination of a saturated carbon	109	106